Enthalpies of homolysis, calculated (isolated molecules, 298.15 K, ±0.02 eV):

**NC[SiH3]**

bond: radicals formed; enthalpy of homolysis (eV)
N-H: [NH]C[SiH3] + hydrogen atom ([H]); 4.171
Si-H: NC[SiH2] + hydrogen atom ([H]); 4.014
C-H: N[CH][SiH3] + hydrogen atom ([H]); 3.740
C-N: amino radical ([NH2]) + [CH2][SiH3]; 3.463
C-Si: [CH2]N + [SiH3]; 3.280

**CC(=O)OC(CC#N)C1CO1**

C-C: [CH2]C(OC(C)=O)C1CO1 + [C]#N; 5.247
C-H: CC(=O)OC(CC#N)C1[CH]O1 + hydrogen atom ([H]); 4.523
C-H: CC(=O)OC(CC#N)[C]1CO1 + hydrogen atom ([H]); 4.496
C-O: acetyl radical (C[C]=O) + N#CCC([O])C1CO1; 4.417
C-H: [CH2]C(=O)OC(CC#N)C1CO1 + hydrogen atom ([H]); 4.278
C-H: CC(=O)O[C](CC#N)C1CO1 + hydrogen atom ([H]); 4.265
C-C: CC(=O)O[CH]CC#N + [CH]1CO1; 4.180
C-C: methyl radical ([CH3]) + N#CCC(O[C]=O)C1CO1; 4.161
C-H: CC(=O)OC([CH]C#N)C1CO1 + hydrogen atom ([H]); 4.144
C-O: CC([O])=O + N#CC[CH]C1CO1; 3.769
C-C: CC(=O)O[CH]C1CO1 + [CH2]C#N; 3.476

**BrC1CCCCC1c1ccccc1**

C-H: BrC1CCCCC1c1cc[c]cc1 + hydrogen atom ([H]); 4.897
C-H: BrC1CCCCC1c1c[c]ccc1 + hydrogen atom ([H]); 4.879
C-H: BrC1CCCCC1c1[c]cccc1 + hydrogen atom ([H]); 4.846
C-H: BrC1CC[CH]CC1c1ccccc1 + hydrogen atom ([H]); 4.306
C-H: BrC1C[CH]CCC1c1ccccc1 + hydrogen atom ([H]); 4.301
C-H: BrC1CCC[CH]C1c1ccccc1 + hydrogen atom ([H]); 4.292
C-C: BrC1[CH]CCCC1 + phenyl radical ([c]1ccccc1); 4.277
C-H: Br[C]1CCCCC1c1ccccc1 + hydrogen atom ([H]); 4.235
C-H: BrC1[CH]CCCC1c1ccccc1 + hydrogen atom ([H]); 4.210
C-H: BrC1CCCC[C]1c1ccccc1 + hydrogen atom ([H]); 3.759
C-Br: bromine atom ([Br]) + [CH]1CCCCC1c1ccccc1; 3.113

**Cc1ccc(C=CC(C=O)c2ccncc2)cc1**

C-C: Cc1cc[c]cc1 + [CH]=CC(C=O)c1ccncc1; 5.106
C-H: Cc1ccc(C=CC(C=O)c2[c]cncc2)cc1 + hydrogen atom ([H]); 4.916
C-H: Cc1[c]cc(C=CC(C=O)c2ccncc2)cc1 + hydrogen atom ([H]); 4.886
C-H: Cc1c[c]c(C=CC(C=O)c2ccncc2)cc1 + hydrogen atom ([H]); 4.862
C-H: Cc1ccc(C=[C]C(C=O)c2ccncc2)cc1 + hydrogen atom ([H]); 4.696
C-H: Cc1ccc(C=CC(C=O)c2c[c]ncc2)cc1 + hydrogen atom ([H]); 4.651
C-C: methyl radical ([CH3]) + O=CC(C=Cc1cc[c]cc1)c1ccncc1; 4.494
C-H: Cc1ccc([C]=CC(C=O)c2ccncc2)cc1 + hydrogen atom ([H]); 4.459
C-H: Cc1ccc(C=CC([C]=O)c2ccncc2)cc1 + hydrogen atom ([H]); 3.867
C-H: [CH2]c1ccc(C=CC(C=O)c2ccncc2)cc1 + hydrogen atom ([H]); 3.840
C-C: [CH]=Cc1ccc(C)cc1 + O=C[CH]c1ccncc1; 3.652
C-C: Cc1ccc(C=C[CH]C=O)cc1 + [c]1ccncc1; 3.312
C-H: Cc1ccc(C=C[C](C=O)c2ccncc2)cc1 + hydrogen atom ([H]); 3.097
C-C: Cc1ccc(C=C[CH]c2ccncc2)cc1 + formyl radical ([CH]=O); 2.432

**CCC=NC(=O)CC1CCC1**

C-H: [CH2]CC=NC(=O)CC1CCC1 + hydrogen atom ([H]); 4.420
C-H: CCC=NC(=O)CC1[CH]CC1 + hydrogen atom ([H]); 4.351
C-H: CCC=NC(=O)CC1C[CH]C1 + hydrogen atom ([H]); 4.333
C-H: CCC=NC(=O)C[C]1CCC1 + hydrogen atom ([H]); 4.299
C-H: CC[C]=NC(=O)CC1CCC1 + hydrogen atom ([H]); 4.234
C-C: ethyl radical ([CH2]C) + [CH]=NC(=O)CC1CCC1; 3.984
C-H: CCC=NC(=O)[CH]C1CCC1 + hydrogen atom ([H]); 3.970
C-H: C[CH]C=NC(=O)CC1CCC1 + hydrogen atom ([H]); 3.747
C-C: [CH2]C(=O)N=CCC + [CH]1CCC1; 3.715
C-C: methyl radical ([CH3]) + [CH2]C=NC(=O)CC1CCC1; 3.423
C-N: CCC=[N] + O=[C]CC1CCC1; 3.329
C-C: CCC=N[C]=O + [CH2]C1CCC1; 3.159

**N=CC=O**

C-H: N=[C]C=O + hydrogen atom ([H]); 4.147
C-H: N=C[C]=O + hydrogen atom ([H]); 3.988
N-H: [N]=CC=O + hydrogen atom ([H]); 3.953
C-C: [CH]=N + formyl radical ([CH]=O); 3.505